Calculated conformers (isolated molecules, atoms numbered as in the SMILES, hydrogens last, from a machine-learned potential, ±0.1 kcal/mol)

O=Cc1ncccc1-c1ccccc1:

conformer	shape	ΔE (kcal/mol)
1	O1-C2-C3-N4 169°; C7-C8-C9-C10 119°	0.00
2	O1-C2-C3-N4 179°; C7-C8-C9-C10 89°	0.45
3	O1-C2-C3-N4 0°; C7-C8-C9-C10 90°	2.84

CC(=O)OC[C@@H](CC=O)N(C)C:

conformer	shape	ΔE (kcal/mol)
1	C1-C2-O4-C5 -172°; C2-O4-C5-C6 100°; O4-C5-C6-C7 173°; C5-C6-C7-C8 -75°; C6-C7-C8-O9 -1°	0.00
2	C1-C2-O4-C5 180°; C2-O4-C5-C6 83°; O4-C5-C6-C7 65°; C5-C6-C7-C8 177°; C6-C7-C8-O9 -133°	0.36
3	C1-C2-O4-C5 -172°; C2-O4-C5-C6 100°; O4-C5-C6-C7 170°; C5-C6-C7-C8 -77°; C6-C7-C8-O9 105°	0.57
4	C1-C2-O4-C5 -179°; C2-O4-C5-C6 78°; O4-C5-C6-C7 44°; C5-C6-C7-C8 -79°; C6-C7-C8-O9 134°	0.79
5	C1-C2-O4-C5 180°; C2-O4-C5-C6 -78°; O4-C5-C6-C7 172°; C5-C6-C7-C8 -72°; C6-C7-C8-O9 126°	1.58

COC(=O)COC(=O)NCC(C)C:

conformer	shape	ΔE (kcal/mol)
1	C1-O2-C3-O4 4°; O2-C3-C5-O6 14°; C3-C5-O6-C7 68°; C5-O6-C7-O8 5°; O6-C7-N9-C10 173°	0.00
2	C1-O2-C3-O4 1°; O2-C3-C5-O6 173°; C3-C5-O6-C7 -72°; C5-O6-C7-O8 -7°; O6-C7-N9-C10 -178°	0.05
3	C1-O2-C3-O4 -1°; O2-C3-C5-O6 -178°; C3-C5-O6-C7 75°; C5-O6-C7-O8 8°; O6-C7-N9-C10 179°	0.05
4	C1-O2-C3-O4 -4°; O2-C3-C5-O6 -15°; C3-C5-O6-C7 -69°; C5-O6-C7-O8 -2°; O6-C7-N9-C10 174°	0.40
5	C1-O2-C3-O4 1°; O2-C3-C5-O6 170°; C3-C5-O6-C7 -71°; C5-O6-C7-O8 -4°; O6-C7-N9-C10 -4°	1.09

CC(=O)N[C@@H]1N[C@@H]1C#N:

conformer	shape	ΔE (kcal/mol)
1	C1-C2-N4-C5 -172°; C2-N4-C5-N6 168°	0.00
2	C1-C2-N4-C5 168°; C2-N4-C5-N6 1°; hydrogen bond N6-H···O3 1.94 Å	1.85
3	C1-C2-N4-C5 173°; C2-N4-C5-N6 151°	2.57
4	C1-C2-N4-C5 4°; C2-N4-C5-N6 154°	3.56
5	C1-C2-N4-C5 -8°; C2-N4-C5-N6 -77°	3.65

CCC/N=C/c1ccccc1:

conformer	shape	ΔE (kcal/mol)
1	C1-C2-C3-N4 -64°; C2-C3-N4-C5 120°; N4-C5-C6-C7 0°	0.00
2	C1-C2-C3-N4 -177°; C2-C3-N4-C5 -119°; N4-C5-C6-C7 -180°	0.33
3	C1-C2-C3-N4 61°; C2-C3-N4-C5 120°; N4-C5-C6-C7 179°	0.49

CCC/N=C\c1ccccc1:

conformer	shape	ΔE (kcal/mol)
1	C1-C2-C3-N4 -64°; C2-C3-N4-C5 145°; N4-C5-C6-C7 40°	0.00
2	C1-C2-C3-N4 -179°; C2-C3-N4-C5 -145°; N4-C5-C6-C7 143°	0.30
3	C1-C2-C3-N4 -65°; C2-C3-N4-C5 -147°; N4-C5-C6-C7 144°	0.33
4	C1-C2-C3-N4 177°; C2-C3-N4-C5 110°; N4-C5-C6-C7 137°	0.38
5	C1-C2-C3-N4 61°; C2-C3-N4-C5 113°; N4-C5-C6-C7 136°	0.82